Deprotonation enthalpies, computed (isolated molecules, 298.15 K, ±1.9 kJ/mol)

**CCCNCCO**

ion formed: atom | deprotonation enthalpy (kJ/mol)
CCCNCC[O-]: O | 1561
CCC[N-]CCO: N | 1584

**COCOC(=O)O**

COCOC(=O)[O-]: O | 1400

**[N-]=[N+]=NCC(=O)OCF**

[N-]=[N+]=N[CH-]C(=O)OCF: C | 1459

**CCSSCCCO**

CCSSCCC[O-]: O | 1543

**C=C(C)CC(F)CCO**

C=C(C)CC(F)CC[O-]: O | 1535

**C#CCC1CC1CN**

[C-]#CCC1CC1CN: C | 1573
C#CCC1CC1C[NH-]: N | 1645

**NC1NCCO1**

NC1[N-]CCO1: N | 1582

**C=CCCOCS(C)=O**

C=CCCOCS([CH2-])=O: C | 1550
C=CCCO[CH-]S(C)=O: C | 1564